Calculated deprotonation enthalpies (isolated molecules, 298.15 K, ±0.6 kcal/mol):

O=C(CCl)OCCl

ion formed: atom; deprotonation enthalpy (kcal/mol)
O=C([CH-]Cl)OCCl: C; 350.8

O=C(Nc1ccccc1)Nc1ccncn1

O=C([N-]c1ccccc1)Nc1ccncn1: N; 335.8
O=C([N-]c1ccncn1)Nc1ccccc1: N; 336.8

CC(=O)Oc1cccnc1Cl

[CH2-]C(=O)Oc1cccnc1Cl: C; 359.3

C=CSC(C=C)c1ccc(N)cc1

C=CSC(C=C)c1ccc([NH-])cc1: N; 360.1

NC(=O)C(F)Cl

[NH-]C(=O)C(F)Cl: N; 349.4
NC(=O)[C-](F)Cl: C; 367.7

COC1CCCNCC1

COC1CCC[N-]CC1: N; 387.6

C#CCNC(=O)C(CNC(C)=O)C(C)C

C#CCNC(=O)C(C[N-]C(C)=O)C(C)C: N; 345.9
C#CC[N-]C(=O)C(CNC(C)=O)C(C)C: N; 346.7
[C-]#CCNC(=O)C(CNC(C)=O)C(C)C: C; 359.2
C#CCNC(=O)C(CNC([CH2-])=O)C(C)C: C; 362.9
C#CCNC(=O)[C-](CNC(C)=O)C(C)C: C; 366.1

C#Cc1c(Oc2ncccn2)ccc(OC)c1S(C)(=O)=O

[C-]#Cc1c(Oc2ncccn2)ccc(OC)c1S(C)(=O)=O: C; 358.5
C#Cc1c(Oc2ncccn2)ccc(OC)c1S([CH2-])(=O)=O: C; 361.7

C1NC2CCC3CCSCCC32CO1

C1[N-]C2CCC3CCSCCC32CO1: N; 373.9